**Conformers (calculated, isolated molecules, atoms numbered as in the SMILES, hydrogens last, ±0.1 kcal/mol)**

C=C/C=C(/CN)C(=O)CO:

conformer: shape | ΔE (kcal/mol)
1: C1-C2-C3-C4 180°; C3-C4-C5-N6 -118°; C4-C5-N6-H17 -177°; C3-C4-C7-O8 28°; C4-C7-C9-O10 177°; hydrogen bond O10-H···O8 1.99 Å | 0.00
2: C1-C2-C3-C4 -180°; C3-C4-C5-N6 -106°; C4-C5-N6-H17 -176°; C3-C4-C7-O8 -24°; C4-C7-C9-O10 175°; hydrogen bond O10-H···O8 1.97 Å | 0.87
3: C1-C2-C3-C4 -179°; C3-C4-C5-N6 2°; C4-C5-N6-H17 -60°; C3-C4-C7-O8 -25°; C4-C7-C9-O10 -179°; hydrogen bond O10-H···O8 1.97 Å | 1.69
4: C1-C2-C3-C4 -178°; C3-C4-C5-N6 5°; C4-C5-N6-H17 -168°; C3-C4-C7-O8 -123°; C4-C7-C9-O10 -178°; hydrogen bond O10-H···O8 2.02 Å | 2.46

C=C/C=C(\CN)C(=O)COC:

1: C1-C2-C3-C4 179°; C3-C4-C5-N6 121°; C4-C5-N6-H18 74°; C3-C4-C7-O8 167°; C4-C7-C9-O10 -46° | 0.00
2: C1-C2-C3-C4 -180°; C3-C4-C5-N6 -101°; C4-C5-N6-H18 -63°; C3-C4-C7-O8 168°; C4-C7-C9-O10 -52° | 0.44
3: C1-C2-C3-C4 179°; C3-C4-C5-N6 -93°; C4-C5-N6-H18 70°; C3-C4-C7-O8 -160°; C4-C7-C9-O10 44° | 0.77
4: C1-C2-C3-C4 179°; C3-C4-C5-N6 117°; C4-C5-N6-H18 175°; C3-C4-C7-O8 -23°; C4-C7-C9-O10 -52° | 0.86
5: C1-C2-C3-C4 179°; C3-C4-C5-N6 107°; C4-C5-N6-H18 -174°; C3-C4-C7-O8 -176°; C4-C7-C9-O10 177° | 0.92